# Deprotonation enthalpies of CC(C)c1cccc(CC[N+](=O)[O-])c1, calculated (gas phase, 298.15 K, ±2 kJ/mol)

ion formed	atom	deprotonation enthalpy (kJ/mol)
CC(C)c1cccc(C[CH-][N+](=O)[O-])c1	C	1470